# Conformers, calculated (isolated molecules, atoms numbered as in the SMILES, hydrogens last, ±0.1 kcal/mol)

## CSc1ncnc(CC[C@@H](CN)c2cccc3c[nH]nc23)n1

conformer: shape | energy above the lowest (kcal/mol)
1: C1-S2-C3-N4 -180°; N6-C7-C8-C9 56°; C7-C8-C9-C10 83°; C8-C9-C10-C11 -180°; C9-C10-C11-N12 -62° | 0.00
2: C1-S2-C3-N4 0°; N6-C7-C8-C9 -123°; C7-C8-C9-C10 81°; C8-C9-C10-C11 180°; C9-C10-C11-N12 -174° | 0.48
3: C1-S2-C3-N4 2°; N6-C7-C8-C9 -30°; C7-C8-C9-C10 -78°; C8-C9-C10-C11 -71°; C9-C10-C11-N12 179° | 0.70
4: C1-S2-C3-N4 0°; N6-C7-C8-C9 -78°; C7-C8-C9-C10 -68°; C8-C9-C10-C11 168°; C9-C10-C11-N12 -69° | 1.93
5: C1-S2-C3-N4 0°; N6-C7-C8-C9 90°; C7-C8-C9-C10 173°; C8-C9-C10-C11 64°; C9-C10-C11-N12 -177° | 2.89

## CSc1ncnc2cc(O)ccc12

1: C1-S2-C3-N4 0°; C8-C9-O10-H19 0° | 0.00
2: C1-S2-C3-N4 0°; C8-C9-O10-H19 -179° | 0.98

## CSc1ncnc2ccc(Nc3conn3)cc12

1: C1-S2-C3-N4 -1°; C9-C10-N11-C12 170°; C10-N11-C12-C13 -10° | 0.00
2: C1-S2-C3-N4 -1°; C9-C10-N11-C12 -42°; C10-N11-C12-C13 2° | 1.38
3: C1-S2-C3-N4 1°; C9-C10-N11-C12 -171°; C10-N11-C12-C13 119° | 2.07

## CSc1ncnc2noc(NC(=O)N[C@@H]3CNCSC3)c12

1: C1-S2-C3-N4 0°; O9-C10-N11-C12 -5°; C10-N11-C12-O13 -178°; N11-C12-N14-C15 179°; C12-N14-C15-C16 -79°; N14 on C15 axial | 0.00
2: C1-S2-C3-N4 2°; O9-C10-N11-C12 1°; C10-N11-C12-O13 180°; N11-C12-N14-C15 -172°; C12-N14-C15-C16 -151°; N14 on C15 axial | 0.98
3: C1-S2-C3-N4 1°; O9-C10-N11-C12 0°; C10-N11-C12-O13 179°; N11-C12-N14-C15 -173°; C12-N14-C15-C16 -165°; N14 on C15 axial | 1.32
4: C1-S2-C3-N4 1°; O9-C10-N11-C12 2°; C10-N11-C12-O13 178°; N11-C12-N14-C15 177°; C12-N14-C15-C16 56°; hydrogen bond N17-H···O13 2.18 Å | 4.64
5: C1-S2-C3-N4 -4°; O9-C10-N11-C12 -12°; C10-N11-C12-O13 0°; N11-C12-N14-C15 175°; C12-N14-C15-C16 -76°; N14 on C15 axial | 5.19

## CSc1ncncc1[C@@](NCC1NCCN1)(C(=O)O)N(N)C(C)=O

1: C1-S2-C3-N4 16°; C7-C8-C9-N10 107°; C8-C9-N10-C11 -56°; C9-N10-C11-C12 -146°; N10-C11-C12-N13 -163°; hydrogen bond O19-H···O24 1.76 Å; hydrogen bond N21-H···N16 2.18 Å | 0.00
2: C1-S2-C3-N4 8°; C7-C8-C9-N10 -119°; C8-C9-N10-C11 49°; C9-N10-C11-C12 -176°; N10-C11-C12-N13 -180° | 1.27
3: C1-S2-C3-N4 12°; C7-C8-C9-N10 -109°; C8-C9-N10-C11 89°; C9-N10-C11-C12 -68°; N10-C11-C12-N13 -48°; hydrogen bond N21-H···O24 1.96 Å | 2.96
4: C1-S2-C3-N4 -5°; C7-C8-C9-N10 69°; C8-C9-N10-C11 58°; C9-N10-C11-C12 157°; N10-C11-C12-N13 -55°; hydrogen bond N10-H···N13 2.29 Å; hydrogen bond O19-H···O24 1.71 Å | 4.30
5: C1-S2-C3-N4 12°; C7-C8-C9-N10 -114°; C8-C9-N10-C11 177°; C9-N10-C11-C12 -127°; N10-C11-C12-N13 -172° | 5.51

## CSc1ncncc1CC/C=C\c1nc(C=O)n(C)n1

1: C1-S2-C3-N4 -1°; C7-C8-C9-C10 77°; C8-C9-C10-C11 67°; C9-C10-C11-C12 -98°; C11-C12-C13-N14 -9° | 0.00
2: C1-S2-C3-N4 0°; C7-C8-C9-C10 93°; C8-C9-C10-C11 -174°; C9-C10-C11-C12 85°; C11-C12-C13-N14 -8° | 0.32
3: C1-S2-C3-N4 1°; C7-C8-C9-C10 97°; C8-C9-C10-C11 -60°; C9-C10-C11-C12 -86°; C11-C12-C13-N14 8° | 0.90
4: C1-S2-C3-N4 1°; C7-C8-C9-C10 -16°; C8-C9-C10-C11 -69°; C9-C10-C11-C12 128°; C11-C12-C13-N14 -180° | 1.68